Computed bonds broken and formed (isolated molecules, 298.15 K, bond dissociation enthalpies in kJ/mol, machine-learned potential, ±2 kJ/mol)

CN(C)CNS(=O)(=O)CC(C)(C)C + water (O) -> CN(C)CO + CC(C)(C)CS(N)(=O)=O: ΔH 26 kJ/mol
  broken: C-N in CN(C)CNS(=O)(=O)CC(C)(C)C 350, O-H in water (O) 496
  formed: C-O in CN(C)CO 377, N-H in CC(C)(C)CS(N)(=O)=O 443